**Calculated vibrations (isolated molecules, harmonic)**

CC(=O)O[C@@H](O)[C@@H](O)C[N+](=O)[O-], C5H9NO6:

Harmonic vibrations (cm^-1): 41, 50, 56, 78, 85, 129, 146, 175, 219, 285, 325, 406, 426, 446, 490, 541, 556, 600, 636, 674, 710, 779, 904, 928, 954, 969, 1005, 1055, 1076, 1097, 1136, 1179, 1208, 1237, 1286, 1321, 1329, 1390, 1402, 1417, 1424, 1436, 1473, 1479, 1485, 1487, 1620, 1793, 3068, 3090, 3110, 3119, 3143, 3186, 3188, 3791, 3799
Zero-point energy: 100.7 kcal/mol
Entropy at 298.15 K (vibrations below 60 cm^-1 counted as 60): 476.3 J/(mol K)
Rotational constants (GHz): 1.900, 0.466, 0.416

CC(=O)O[C@@H](O)[C@H](O)C[N+](=O)[O-], C5H9NO6:

Harmonic vibrations (cm^-1): 45, 57, 69, 86, 106, 124, 170, 223, 249, 273, 366, 386, 464, 478, 495, 539, 567, 610, 617, 648, 706, 819, 856, 919, 944, 992, 1003, 1045, 1076, 1111, 1147, 1154, 1241, 1247, 1286, 1320, 1365, 1377, 1400, 1416, 1427, 1457, 1468, 1475, 1479, 1486, 1615, 1789, 3066, 3075, 3087, 3108, 3141, 3185, 3193, 3745, 3783
Zero-point energy: 100.9 kcal/mol
Entropy at 298.15 K (vibrations below 60 cm^-1 counted as 60): 465.5 J/(mol K)
Rotational constants (GHz): 1.263, 0.767, 0.635

C[C@@H](CCCO)C(=O)N=[N+]=[N-], C6H11N3O2:

Harmonic vibrations (cm^-1): 48, 74, 102, 114, 143, 156, 206, 234, 249, 264, 297, 338, 401, 436, 494, 514, 588, 679, 737, 814, 871, 894, 921, 937, 1004, 1054, 1077, 1091, 1123, 1127, 1153, 1227, 1229, 1249, 1300, 1306, 1329, 1385, 1398, 1411, 1418, 1461, 1477, 1487, 1505, 1512, 1525, 1767, 2205, 3017, 3032, 3038, 3040, 3064, 3073, 3079, 3091, 3120, 3129, 3849
Zero-point energy: 112.7 kcal/mol
Entropy at 298.15 K (vibrations below 60 cm^-1 counted as 60): 450.0 J/(mol K)
Rotational constants (GHz): 1.571, 0.844, 0.632